**Geometry and vibrations (calculated, isolated molecules, Å, at the energy minimum)**

O=C(N[C@H]1CN[C@@H]2CCCCC[C@H]21)n1ncnn1, C11H18N6O:

Frequencies (harmonic, cm-1): 24, 32, 35, 70, 103, 112, 167, 183, 213, 227, 257, 294, 302, 321, 366, 390, 443, 461, 493, 511, 541, 565, 652, 660, 683, 719, 757, 767, 803, 806, 845, 851, 878, 901, 922, 924, 960, 990, 1009, 1025, 1036, 1041, 1045, 1059, 1108, 1111, 1126, 1138, 1148, 1159, 1172, 1176, 1206, 1225, 1232, 1241, 1262, 1281, 1294, 1300, 1314, 1316, 1325, 1338, 1349, 1360, 1366, 1377, 1387, 1393, 1398, 1400, 1408, 1417, 1472, 1486, 1490, 1490, 1496, 1501, 1502, 1510, 1562, 1841, 2997, 3008, 3016, 3018, 3019, 3025, 3030, 3035, 3065, 3067, 3072, 3075, 3086, 3098, 3123, 3299, 3492, 3603
Zero-point energy: 8.384 eV
Entropy at 298.15 K (vibrations below 60 cm^-1 counted as 60): 525.1 J/(mol K)
Rotational constants (GHz): 0.885, 0.218, 0.198

36
O=C(N[C@H]1CN[C@@H]2CCCCC[C@H]21)n1ncnn1
O -2.2561 -2.2787 -0.7365
C -1.5033 -1.8265 -1.5541
N -0.2319 -1.4391 -1.3899
C 0.3937 -1.4675 -0.0839
C 1.9188 -1.6178 -0.2221
N 2.5089 -0.9282 0.9126
C 1.6526 0.2452 1.1061
C 1.8804 0.8690 2.4710
C 0.8166 1.8839 2.9017
C 0.2279 2.7464 1.7813
C -0.9444 2.0856 1.0535
C -0.6048 0.9174 0.1311
C 0.2047 -0.1900 0.7921
N -1.9380 -1.6453 -2.9329
N -3.1302 -2.0167 -3.3731
C -3.0620 -1.6439 -4.6379
N -1.8777 -1.0659 -4.9576
N -1.1750 -1.0747 -3.8627
H 0.2366 -1.0179 -2.1762
H -0.0294 -2.3240 0.4367
H 2.2414 -2.6549 -0.2737
H 2.2480 -1.1189 -1.1393
H 2.4421 -1.5180 1.7353
H 1.9451 0.9653 0.3332
H 2.8653 1.3380 2.4645
H 1.9248 0.0685 3.2159
H -0.0097 1.3630 3.3914
H 1.2568 2.5283 3.6635
H -0.1398 3.6749 2.2208
H 1.0061 3.0357 1.0690
H -1.4658 2.8394 0.4603
H -1.6585 1.7414 1.8077
H -1.5422 0.5110 -0.2549
H -0.0463 1.2908 -0.7341
H -0.2915 -0.4906 1.7195
H -3.8634 -1.7852 -5.3384

O=C(O)c1csc(Br)n1, C4H2BrNO2S:

Frequencies (harmonic, cm-1): 78, 125, 137, 233, 251, 298, 388, 507, 548, 613, 659, 664, 722, 763, 823, 863, 932, 1042, 1103, 1229, 1326, 1389, 1468, 1561, 1836, 3268, 3705
Zero-point energy: 1.645 eV
Entropy at 298.15 K (vibrations below 60 cm^-1 counted as 60): 385.8 J/(mol K)
Rotational constants (GHz): 2.219, 0.512, 0.416

11
O=C(O)c1csc(Br)n1
O -2.5755 0.2257 0.7004
C -1.6067 0.6367 0.1254
O -1.6118 1.7713 -0.5851
C -0.2966 -0.0671 0.1382
C -0.0505 -1.2370 0.7905
S 1.5768 -1.6937 0.5464
C 1.8044 -0.2802 -0.4122
Br 3.4623 0.0853 -1.1781
N 0.7655 0.4774 -0.5486
H -0.7252 1.8967 -0.9543
H -0.7428 -1.8153 1.3775

CP(C)/C(=N/O)[C@]1(OC(F)(F)F)CCCNCC1, C10H18F3N2O2P:

Frequencies (harmonic, cm-1): 38, 64, 66, 82, 93, 123, 136, 177, 188, 206, 215, 228, 236, 242, 256, 266, 272, 321, 328, 344, 352, 373, 419, 432, 441, 450, 476, 524, 545, 591, 625, 642, 689, 696, 705, 730, 744, 783, 812, 838, 869, 886, 896, 907, 911, 937, 962, 970, 980, 1010, 1048, 1078, 1092, 1110, 1142, 1179, 1188, 1202, 1224, 1256, 1271, 1295, 1310, 1318, 1328, 1330, 1354, 1368, 1376, 1389, 1399, 1406, 1417, 1461, 1466, 1474, 1478, 1483, 1487, 1490, 1492, 1509, 1514, 1651, 3020, 3031, 3032, 3038, 3043, 3060, 3076, 3082, 3084, 3108, 3116, 3120, 3125, 3138, 3144, 3146, 3522, 3833
Zero-point energy: 7.896 eV
Entropy at 298.15 K (vibrations below 60 cm^-1 counted as 60): 578.9 J/(mol K)
Rotational constants (GHz): 0.483, 0.345, 0.261

36
CP(C)/C(=N/O)[C@]1(OC(F)(F)F)CCCNCC1
C -2.5832 1.7548 1.0052
P -1.6933 2.2130 -0.5394
C -1.2516 3.9369 -0.1147
C -0.0722 1.3819 -0.2334
N 0.9045 2.1718 0.0097
O 2.1327 1.5004 0.1939
C 0.0196 -0.1458 -0.2781
O -1.3216 -0.6116 -0.6609
C -1.6812 -0.8524 -1.9265
F -1.3862 -2.1085 -2.3065
F -1.1178 -0.0384 -2.8182
F -2.9976 -0.7266 -2.0142
C 0.1298 -0.6417 1.1666
C 0.1374 -2.1609 1.3301
C 1.5164 -2.7977 1.1854
N 2.1494 -2.7047 -0.1172
C 2.3452 -1.3538 -0.6157
C 1.1206 -0.6676 -1.2338
H -3.4989 2.3452 1.0393
H -1.9937 1.9679 1.8973
H -2.8581 0.7031 0.9826
H -0.7602 4.0151 0.8533
H -0.5957 4.3498 -0.8775
H -2.1779 4.5124 -0.1067
H 2.7340 2.2336 0.3453
H 1.0279 -0.2022 1.6017
H -0.7211 -0.2206 1.7025
H -0.2384 -2.3977 2.3284
H -0.5603 -2.6134 0.6222
H 2.1938 -2.3395 1.9119
H 1.4492 -3.8554 1.4438
H 1.6424 -3.2603 -0.7940
H 2.7688 -0.7549 0.1871
H 3.0987 -1.3948 -1.4047
H 1.4577 0.1597 -1.8561
H 0.6806 -1.3971 -1.9089

CP(C)/C(=N\O)[C@]1(OC(F)(F)F)CCCNCC1, C10H18F3N2O2P:

Frequencies (harmonic, cm-1): 34, 49, 62, 77, 88, 114, 128, 161, 184, 201, 221, 235, 242, 253, 260, 276, 300, 308, 321, 332, 353, 369, 400, 424, 455, 478, 509, 549, 558, 603, 627, 646, 657, 697, 703, 722, 754, 783, 811, 848, 862, 892, 894, 907, 930, 966, 971, 978, 998, 1022, 1045, 1069, 1080, 1114, 1144, 1189, 1192, 1198, 1240, 1247, 1267, 1298, 1305, 1318, 1323, 1341, 1356, 1368, 1374, 1380, 1396, 1405, 1407, 1463, 1467, 1477, 1479, 1485, 1488, 1488, 1495, 1503, 1514, 1633, 3016, 3035, 3043, 3046, 3050, 3056, 3067, 3080, 3085, 3102, 3112, 3123, 3124, 3129, 3166, 3177, 3522, 3836
Zero-point energy: 7.906 eV
Entropy at 298.15 K (vibrations below 60 cm^-1 counted as 60): 581.2 J/(mol K)
Rotational constants (GHz): 0.466, 0.333, 0.265

36
CP(C)/C(=N\O)[C@]1(OC(F)(F)F)CCCNCC1
C 2.4951 -0.1059 -1.9107
P 1.4931 1.4206 -1.6896
C 2.8498 2.4758 -1.0350
C 0.4789 1.1196 -0.1713
N -0.0547 2.0832 0.4855
O 0.3175 3.3402 -0.0074
C -0.0767 -0.2465 0.2289
O 1.0130 -1.2211 0.3578
C 1.8934 -1.1356 1.3580
F 2.9325 -1.9038 1.0512
F 2.3468 0.1069 1.5655
F 1.4181 -1.5675 2.5321
C -0.8784 -0.7875 -0.9601
C -1.8153 -1.9542 -0.6509
C -3.2003 -1.4997 -0.1799
N -3.2987 -0.8716 1.1269
C -2.3613 0.2145 1.3732
C -0.8915 -0.2099 1.5237
H 3.1372 0.1028 -2.7678
H 3.1242 -0.3381 -1.0550
H 1.8881 -0.9724 -2.1533
H 2.5173 3.5006 -0.9168
H 3.6492 2.4429 -1.7757
H 3.2330 2.1024 -0.0866
H -0.1927 3.9349 0.5473
H -0.1630 -1.0689 -1.7309
H -1.4621 0.0394 -1.3704
H -1.3602 -2.6339 0.0731
H -1.9557 -2.5292 -1.5687
H -3.8785 -2.3534 -0.1792
H -3.5889 -0.7914 -0.9181
H -3.1972 -1.5715 1.8505
H -2.6653 0.7056 2.2973
H -2.4751 0.9544 0.5807
H -0.3889 0.4367 2.2399
H -0.8825 -1.2186 1.9359

C[Si](C)(C)[C@H]1COC(=O)[C@H]1C1CC1, C10H18O2Si:

Frequencies (harmonic, cm-1): 51, 61, 95, 101, 124, 136, 148, 163, 174, 186, 189, 209, 213, 227, 261, 319, 340, 388, 512, 566, 636, 678, 693, 700, 703, 709, 754, 767, 774, 804, 832, 856, 864, 868, 881, 895, 940, 979, 988, 1025, 1054, 1057, 1080, 1094, 1136, 1155, 1195, 1202, 1228, 1232, 1265, 1272, 1289, 1290, 1296, 1298, 1323, 1400, 1426, 1459, 1461, 1462, 1470, 1473, 1475, 1479, 1518, 1529, 1841, 2998, 3025, 3030, 3030, 3043, 3086, 3104, 3106, 3108, 3110, 3122, 3127, 3129, 3140, 3151, 3155, 3228, 3247
Zero-point energy: 7.142 eV
Entropy at 298.15 K (vibrations below 60 cm^-1 counted as 60): 521.7 J/(mol K)
Rotational constants (GHz): 0.978, 0.554, 0.421

31
C[Si](C)(C)[C@H]1COC(=O)[C@H]1C1CC1
C -0.5638 1.2597 1.8550
Si -1.1326 -0.3133 1.0227
C -0.3436 -1.8005 1.8271
C -2.9929 -0.4299 1.1726
C -0.7587 -0.3460 -0.8278
C -1.3434 0.8099 -1.6380
O -0.6638 0.7833 -2.9068
C 0.5023 0.0993 -2.7936
O 1.2448 -0.0593 -3.7182
C 0.6837 -0.3653 -1.3530
C 1.6435 0.5780 -0.6620
C 3.1013 0.4895 -1.0005
C 2.6164 0.0363 0.3488
H -0.9270 1.2782 2.8844
H -0.9567 2.1472 1.3562
H 0.5221 1.3369 1.8817
H 0.7442 -1.7431 1.7934
H -0.6405 -1.8735 2.8746
H -0.6482 -2.7240 1.3322
H -3.2956 -0.4762 2.2198
H -3.3765 -1.3231 0.6770
H -3.4862 0.4358 0.7269
H -1.2411 -1.2605 -1.1958
H -1.1567 1.7827 -1.1780
H -2.4071 0.7095 -1.8352
H 1.1176 -1.3646 -1.3657
H 1.2567 1.5714 -0.4713
H 3.3892 -0.2651 -1.7169
H 3.6644 1.4078 -1.0553
H 2.8544 0.6461 1.2074
H 2.5937 -1.0271 0.5380